**Computed geometry and vibrations (gas phase, Å, at the energy minimum)**

CS(=O)(=O)[C@]12CCC[C@@]13NCS[C@H](CCO)[C@@H]3CCN2, C13H24N2O3S2:

Harmonic vibrations (cm^-1): 31, 42, 55, 69, 125, 145, 147, 162, 186, 198, 215, 226, 237, 258, 265, 290, 298, 309, 327, 359, 379, 382, 392, 406, 435, 468, 481, 499, 522, 534, 556, 578, 602, 650, 658, 683, 706, 726, 751, 781, 808, 840, 854, 871, 892, 900, 914, 925, 947, 970, 974, 978, 1012, 1026, 1034, 1066, 1070, 1075, 1082, 1102, 1115, 1134, 1146, 1155, 1176, 1184, 1191, 1208, 1211, 1248, 1253, 1258, 1260, 1273, 1278, 1290, 1304, 1313, 1321, 1325, 1332, 1339, 1342, 1350, 1360, 1393, 1406, 1414, 1441, 1453, 1458, 1462, 1470, 1472, 1492, 1497, 1502, 1515, 1517, 1526, 1528, 1548, 2993, 3014, 3036, 3042, 3059, 3059, 3067, 3069, 3078, 3088, 3089, 3093, 3096, 3117, 3126, 3130, 3141, 3149, 3169, 3175, 3204, 3509, 3552, 3864
Zero-point energy: 238.5 kcal/mol
Entropy at 298.15 K (vibrations below 60 cm^-1 counted as 60): 589.5 J/(mol K)
Rotational constants (GHz): 0.480, 0.231, 0.206

44
CS(=O)(=O)[C@]12CCC[C@@]13NCS[C@H](CCO)[C@@H]3CCN2 C13H24N2O3S2
H -0.87 -0.85 3.13
C 0.34 -0.41 0.55
N 1.29 -0.71 1.66
S 2.60 1.76 1.08
H 2.68 0.23 2.88
S -2.02 -1.51 -0.95
H -0.58 1.12 1.85
H -3.61 -0.60 0.57
N 0.50 -2.51 -0.66
C 0.45 2.59 -0.58
H -2.42 -0.87 2.31
H 2.03 -1.30 1.29
C 0.94 4.02 -0.71
H -3.56 -2.39 0.69
C -0.90 -2.23 1.45
H 1.56 -0.01 -2.70
C 1.23 0.13 -0.59
H -1.69 -2.97 1.34
O 1.71 4.11 -1.91
H 2.33 1.83 -1.23
H -0.13 2.34 -1.47
H 0.08 4.70 -0.76
H -0.21 2.54 0.28
O -2.11 -0.28 -1.69
H -1.59 0.58 0.54
C -0.35 -1.72 0.13
C -1.34 -0.92 2.15
H -0.15 -0.03 -2.28
C 0.83 -0.37 -1.97
C 0.92 -1.91 -1.96
C 1.60 1.60 -0.45
C -0.85 0.26 1.26
H 1.95 -2.21 -2.12
H -4.28 -1.61 -0.74
C -3.51 -1.53 0.03
H 1.10 1.00 2.83
H 0.31 -2.32 -2.76
H 1.54 4.29 0.16
H 2.18 -0.38 -0.42
H 2.11 4.98 -1.95
O -2.02 -2.77 -1.67
H -0.09 -2.70 2.00
C 1.85 0.50 2.22
H 0.12 -3.43 -0.82

CS(=O)(=O)[C@]12CCC[C@H]1C[C@H]([C@@H](N)/N=N\c1nnn[nH]1)CC2, C12H21N7O2S:

Harmonic vibrations (cm^-1): 26, 28, 40, 43, 66, 84, 117, 146, 160, 182, 190, 195, 214, 224, 245, 269, 279, 304, 333, 335, 360, 364, 383, 399, 424, 476, 489, 510, 525, 539, 577, 595, 613, 622, 685, 688, 729, 746, 762, 777, 798, 817, 836, 863, 891, 898, 925, 940, 953, 967, 970, 976, 1002, 1014, 1042, 1050, 1054, 1069, 1078, 1088, 1093, 1104, 1107, 1129, 1158, 1167, 1184, 1193, 1220, 1235, 1246, 1257, 1274, 1287, 1308, 1314, 1320, 1328, 1336, 1342, 1349, 1350, 1353, 1365, 1377, 1383, 1391, 1410, 1418, 1425, 1450, 1460, 1465, 1488, 1491, 1492, 1504, 1508, 1518, 1527, 1580, 1653, 3018, 3024, 3026, 3038, 3047, 3050, 3058, 3062, 3064, 3068, 3073, 3079, 3099, 3108, 3119, 3123, 3167, 3182, 3502, 3596, 3658
Zero-point energy: 224.0 kcal/mol
Entropy at 298.15 K (vibrations below 60 cm^-1 counted as 60): 615.1 J/(mol K)
Rotational constants (GHz): 0.572, 0.129, 0.124

43
CS(=O)(=O)[C@]12CCC[C@H]1C[C@H]([C@@H](N)/N=N\c1nnn[nH]1)CC2 C12H21N7O2S
H -2.84 1.04 -1.58
H 3.03 4.98 1.03
N 2.44 4.75 1.81
H -1.56 -2.58 -2.99
H -0.19 -3.02 0.17
H -2.77 -0.12 -0.26
N 1.26 5.08 3.52
C -0.64 -1.51 -1.31
H 1.35 -1.12 0.77
H 0.75 1.55 3.98
N 0.42 0.82 3.36
H 0.98 -0.01 3.51
H -0.56 1.89 -0.42
N 2.59 2.38 1.68
N 1.92 5.70 2.60
H 0.23 -1.51 2.08
O 0.62 -1.47 -3.61
N 1.31 3.74 3.33
H -1.56 -2.01 0.53
C -0.15 0.87 -0.39
C 0.51 1.27 2.00
C -2.90 -1.06 -2.21
H -2.88 -0.71 -3.24
O 1.99 -1.25 -1.56
H -2.22 -2.99 -1.41
H -3.90 -1.41 -2.00
H 0.19 -4.08 -2.56
C -0.22 0.33 1.04
S 0.87 -1.83 -2.24
C -2.45 0.07 -1.29
C -0.53 -1.98 0.15
C -1.84 -2.17 -2.03
C -0.92 0.02 -1.39
H -1.26 0.32 1.39
C 0.31 -1.10 1.07
H -0.66 0.35 -2.40
H 0.05 2.26 1.94
H 1.32 -3.91 -1.18
N 1.93 1.33 1.57
C 2.04 3.55 2.26
H 1.92 -3.78 -2.85
H 0.89 0.92 -0.69
C 1.08 -3.59 -2.19

CS(=O)(=O)[C@]12CCC[C@H]3NCCC[C@@H]3[C@H]1CCCOCC2, C16H29NO3S:

Harmonic vibrations (cm^-1): 36, 69, 79, 94, 127, 149, 165, 178, 192, 199, 220, 228, 242, 262, 270, 307, 311, 321, 331, 344, 368, 373, 401, 422, 430, 443, 463, 472, 489, 514, 530, 542, 555, 626, 639, 665, 733, 758, 775, 807, 826, 854, 867, 881, 894, 904, 906, 926, 948, 952, 966, 978, 982, 995, 1009, 1025, 1045, 1066, 1069, 1080, 1090, 1102, 1118, 1125, 1139, 1153, 1158, 1166, 1167, 1177, 1193, 1210, 1225, 1243, 1255, 1270, 1286, 1290, 1297, 1312, 1324, 1330, 1339, 1341, 1348, 1353, 1356, 1368, 1374, 1379, 1385, 1388, 1389, 1400, 1404, 1410, 1411, 1420, 1428, 1435, 1443, 1461, 1466, 1478, 1481, 1485, 1487, 1490, 1493, 1498, 1503, 1504, 1511, 1511, 1531, 2940, 2988, 2993, 2999, 3007, 3009, 3013, 3033, 3035, 3038, 3039, 3041, 3048, 3050, 3055, 3065, 3067, 3078, 3080, 3082, 3085, 3086, 3091, 3100, 3110, 3132, 3163, 3194, 3519
Zero-point energy: 282.1 kcal/mol
Entropy at 298.15 K (vibrations below 60 cm^-1 counted as 60): 583.7 J/(mol K)
Rotational constants (GHz): 0.394, 0.254, 0.211

50
CS(=O)(=O)[C@]12CCC[C@H]3NCCC[C@@H]3[C@H]1CCCOCC2 C16H29NO3S
H -2.52 -3.43 -0.39
H 0.84 -4.01 -1.44
C -2.27 -2.93 -1.33
C -1.93 -1.47 -1.06
H 2.68 -0.50 -1.51
S 0.77 1.50 -1.82
H 3.63 -0.90 -0.10
H -1.82 -0.94 -2.01
C 2.61 -0.74 -0.45
C -0.63 -1.32 -0.27
C 1.83 -2.03 -0.27
O 0.41 0.38 -2.65
H -1.28 -4.70 -2.06
O 2.02 2.17 -2.06
O 0.83 1.71 3.01
C 2.07 0.45 0.33
H -1.88 -0.60 1.66
H 1.21 3.15 0.02
C 0.71 1.06 -0.04
H 2.81 1.25 0.25
C -1.04 0.10 1.69
H -0.40 2.82 0.61
H -0.70 2.90 3.71
C -0.52 2.69 -2.09
H 2.44 -2.85 -0.65
H -1.35 0.70 -0.31
H -1.48 2.28 -1.79
H -1.82 2.13 1.72
H -2.75 -0.99 -0.52
H 2.31 2.54 1.97
C -0.55 0.18 0.22
C 0.50 -2.06 -1.00
C 0.63 2.46 0.63
H -0.51 2.83 -3.17
H -0.58 1.26 4.34
H -2.43 1.11 2.98
C 1.23 2.63 2.03
H -0.91 -3.22 -2.96
H 2.01 0.19 1.39
H 0.64 -1.64 -2.00
H -0.73 -1.92 0.64
N 0.07 -3.46 -1.08
C -0.50 1.86 3.44
H -3.14 -3.01 -1.98
C -1.52 1.35 2.42
H -0.27 -0.39 2.29
H -0.31 3.63 -1.58
C -1.09 -3.64 -1.95
H 1.00 3.65 2.36
H 1.67 -2.24 0.80

CS(=O)(=O)[C@]12CCC[C@H]3NCCC[C@@H]3[C@@H]1CCCOCC2, C16H29NO3S:

Harmonic vibrations (cm^-1): 48, 68, 81, 98, 126, 144, 167, 195, 203, 215, 225, 233, 242, 258, 267, 286, 311, 328, 341, 346, 354, 381, 400, 421, 430, 438, 458, 485, 494, 511, 524, 543, 561, 581, 634, 692, 758, 773, 785, 797, 824, 848, 859, 863, 887, 894, 905, 922, 938, 962, 963, 974, 978, 988, 1004, 1023, 1048, 1060, 1074, 1087, 1094, 1105, 1110, 1121, 1136, 1143, 1161, 1162, 1175, 1186, 1192, 1196, 1230, 1241, 1251, 1262, 1275, 1287, 1294, 1312, 1315, 1320, 1332, 1333, 1338, 1347, 1349, 1356, 1363, 1379, 1384, 1389, 1391, 1395, 1399, 1402, 1410, 1417, 1426, 1431, 1439, 1460, 1464, 1471, 1481, 1487, 1489, 1494, 1496, 1506, 1509, 1509, 1512, 1518, 1540, 2920, 2934, 2976, 3010, 3015, 3021, 3029, 3032, 3036, 3039, 3046, 3050, 3062, 3066, 3066, 3071, 3079, 3084, 3084, 3085, 3087, 3094, 3098, 3112, 3122, 3136, 3164, 3188, 3504
Zero-point energy: 282.0 kcal/mol
Entropy at 298.15 K (vibrations below 60 cm^-1 counted as 60): 582.2 J/(mol K)
Rotational constants (GHz): 0.388, 0.254, 0.221

50
CS(=O)(=O)[C@]12CCC[C@H]3NCCC[C@@H]3[C@@H]1CCCOCC2 C16H29NO3S
C -0.30 -4.02 -1.10
H 2.00 -0.82 0.85
H -2.33 3.66 -0.81
H 0.76 -4.28 -0.94
H -0.54 4.04 1.58
C 0.39 2.14 1.41
O 1.67 2.80 -1.14
H 3.93 0.73 0.56
H -1.20 0.38 0.61
H -1.51 -1.26 1.86
H -0.80 -4.12 0.87
C -0.17 -2.23 0.49
C 0.20 -1.67 -1.87
H -0.34 3.52 -0.09
C 1.46 -0.10 1.46
H -0.83 -4.94 -1.34
H 0.11 -0.13 3.16
N -0.88 -3.45 0.12
H 1.28 -1.77 -1.70
H 4.21 2.13 -0.50
C 3.54 1.69 0.23
H -3.70 2.92 0.03
H 0.09 -0.98 -2.70
C -0.39 -3.03 -2.25
H 2.21 0.43 2.06
H 0.12 -3.44 -3.12
H -3.04 0.70 -0.66
C -1.05 1.15 -1.36
C 0.78 0.93 0.54
H -1.56 -1.33 -0.78
O 2.25 0.43 -1.62
C 0.55 -0.84 2.46
C -2.66 2.77 -0.25
H 1.23 -1.45 3.06
S 2.03 1.48 -0.67
C -0.60 3.18 0.91
C -0.49 -1.18 -0.60
H 1.30 2.67 1.70
C -2.51 1.54 -1.12
H -0.03 1.74 2.34
C -0.46 0.32 -0.19
C -0.54 -1.76 1.88
H 0.91 -2.43 0.47
H -1.44 -2.90 -2.52
H -3.01 1.74 -2.07
H -0.66 -2.62 2.54
O -1.93 2.68 0.96
H 3.40 2.37 1.07
H -0.46 2.05 -1.56
H -0.98 0.56 -2.27

CS(=O)(=O)[C@]12CCCC[C@]13[C@H](NN)CCO[C@H]3NCC2, C13H25N3O3S:

Harmonic vibrations (cm^-1): 34, 85, 100, 130, 148, 174, 178, 198, 204, 222, 231, 247, 251, 259, 277, 284, 311, 327, 338, 357, 365, 375, 404, 441, 446, 474, 489, 499, 521, 533, 556, 586, 633, 637, 673, 722, 782, 818, 838, 851, 855, 866, 884, 907, 920, 932, 943, 967, 976, 988, 992, 1002, 1033, 1048, 1062, 1069, 1088, 1096, 1111, 1118, 1128, 1139, 1152, 1170, 1181, 1188, 1207, 1213, 1220, 1236, 1257, 1269, 1275, 1294, 1302, 1311, 1328, 1336, 1345, 1349, 1356, 1363, 1371, 1374, 1387, 1390, 1401, 1403, 1412, 1438, 1449, 1459, 1466, 1477, 1485, 1487, 1493, 1506, 1506, 1521, 1523, 1529, 1540, 1674, 2992, 3016, 3027, 3028, 3042, 3047, 3052, 3059, 3064, 3071, 3073, 3074, 3084, 3092, 3100, 3112, 3114, 3123, 3127, 3169, 3196, 3460, 3523, 3531, 3570
Zero-point energy: 249.5 kcal/mol
Entropy at 298.15 K (vibrations below 60 cm^-1 counted as 60): 560.2 J/(mol K)
Rotational constants (GHz): 0.394, 0.346, 0.321

45
CS(=O)(=O)[C@]12CCCC[C@]13[C@H](NN)CCO[C@H]3NCC2 C13H25N3O3S
H -4.15 -0.24 -1.26
H 2.47 0.18 -1.25
C 0.15 1.28 -1.68
H -0.77 -2.10 3.42
H 1.40 0.19 -3.07
S 0.17 2.02 0.93
H 0.09 -2.59 -0.93
C 0.80 3.56 0.31
H 0.56 4.25 1.12
C -1.75 -1.04 1.79
H 0.03 -1.80 -3.29
C -0.98 -2.23 2.35
C 0.42 -1.59 -1.19
H 0.71 2.19 -1.92
N 2.20 -1.41 1.00
C 0.64 0.75 -0.31
H 2.61 1.67 -0.35
H -1.50 -0.11 2.32
C 2.19 0.66 -0.31
H 1.50 -1.66 -1.30
C -0.20 -1.10 -2.48
N -3.69 -0.56 -0.42
H 1.87 3.53 0.16
H 2.79 0.50 1.75
H -2.82 -1.21 1.93
H -2.37 0.90 0.06
C 0.34 0.28 -2.82
H 2.60 -1.90 1.79
C 2.84 -0.10 0.84
C -1.47 -0.90 0.29
O 0.86 1.77 2.17
H -1.29 -1.06 -2.39
H -4.23 -0.22 0.37
C 0.06 -0.68 0.02
H 3.89 -0.26 0.59
C 0.80 -1.21 1.27
H -0.15 0.69 -3.71
H -1.69 -1.88 -0.14
H 0.66 -0.51 2.10
O 0.24 -2.45 1.65
H 0.27 3.85 -0.59
O -1.26 2.18 0.97
N -2.37 0.00 -0.41
H -0.90 1.53 -1.60
H -1.56 -3.15 2.23

CS(=O)(=O)[C@]12CCCC[C@]13[C@H](NN)CCO[C@@H]3NCC2, C13H25N3O3S:

Harmonic vibrations (cm^-1): 60, 102, 122, 142, 147, 164, 181, 221, 228, 230, 237, 259, 271, 277, 285, 304, 329, 340, 361, 372, 388, 400, 417, 440, 446, 470, 496, 501, 507, 525, 558, 613, 629, 661, 726, 783, 790, 805, 812, 819, 851, 876, 884, 908, 926, 944, 956, 962, 967, 973, 982, 1004, 1012, 1030, 1039, 1056, 1076, 1089, 1104, 1111, 1136, 1141, 1150, 1158, 1161, 1193, 1195, 1217, 1230, 1244, 1269, 1282, 1291, 1306, 1309, 1318, 1319, 1336, 1342, 1346, 1359, 1370, 1371, 1374, 1383, 1390, 1397, 1401, 1406, 1413, 1431, 1462, 1464, 1485, 1488, 1495, 1498, 1501, 1506, 1509, 1517, 1520, 1528, 1682, 2994, 2996, 3022, 3033, 3046, 3046, 3051, 3058, 3060, 3064, 3077, 3079, 3094, 3094, 3098, 3106, 3115, 3117, 3144, 3164, 3186, 3404, 3541, 3541, 3556
Zero-point energy: 249.8 kcal/mol
Entropy at 298.15 K (vibrations below 60 cm^-1 counted as 60): 549.7 J/(mol K)
Rotational constants (GHz): 0.462, 0.345, 0.294

45
CS(=O)(=O)[C@]12CCCC[C@]13[C@H](NN)CCO[C@@H]3NCC2 C13H25N3O3S
H 0.85 2.92 -2.02
N -0.03 2.65 -2.45
H 1.01 0.49 -1.85
H -2.81 -0.71 -3.18
H -3.24 -0.36 1.12
C -1.98 1.25 1.21
H -1.85 -1.84 -0.04
C -0.05 0.36 -1.65
H 1.15 -3.60 0.43
C 0.39 0.31 0.92
N -2.25 -0.18 1.08
H -0.20 2.40 0.87
H 2.05 2.10 2.64
S 2.05 1.01 0.52
H 1.53 -1.61 -0.93
H 0.19 2.21 -3.34
C -1.72 -0.75 -0.11
C -0.67 -0.41 -2.83
O 2.89 -0.01 -0.03
H 3.02 0.58 2.66
H -0.46 -0.91 2.42
H -2.33 1.81 0.34
H -0.38 -2.98 1.02
H 2.35 -1.76 1.56
C 0.52 -1.80 -0.55
H -0.02 -2.35 -1.32
H -1.60 1.67 -1.75
H -2.04 -2.03 -2.29
H -0.76 0.28 -3.67
C -0.19 -0.45 -0.33
H 1.00 -0.12 2.95
C -2.06 -0.94 -2.43
H -2.52 1.62 2.08
C -0.48 1.49 1.40
H 1.31 -2.57 2.73
O 1.91 2.25 -0.20
H -0.27 1.64 2.46
C 0.62 -2.68 0.69
N -0.62 1.71 -1.55
C 0.56 -0.66 2.11
C 1.31 -1.96 1.82
C 2.74 1.46 2.09
H -0.03 -1.23 -3.16
H 3.63 2.03 1.82
O -2.50 -0.33 -1.23